Calculated reaction enthalpies from bond strengths (gas phase, 298.15 K, bond dissociation enthalpies in kcal/mol, ±0.5 kcal/mol):

FC(F)c1cccs1 + OO -> OC(F)F + Oc1cccs1; broken C-C in FC(F)c1cccs1 109.9, O-O in OO 50.1; formed C-O in OC(F)F 111.9, C-O in Oc1cccs1 110.6; ΔH 160.0 - 222.5 = -62.5 kcal/mol

NCc1ccc(N)s1 + O -> Nc1ccc(CO)s1 + N; broken C-N in NCc1ccc(N)s1 69.0, O-H in O 118.6; formed C-O in Nc1ccc(CO)s1 77.5, N-H in N 107.2; ΔH 187.6 - 184.7 = 2.9 kcal/mol

O=Cc1cccs1 + F -> Fc1cccs1 + C=O; broken C-C in O=Cc1cccs1 104.5, F-H in F 136.3; formed C-F in Fc1cccs1 124.1, C-H in C=O 88.1; ΔH 240.8 - 212.2 = 28.6 kcal/mol